**Computed conformers (gas phase, atoms numbered as in the SMILES, hydrogens last, machine-learned potential, ±0.004 eV)**

**CCc1cccc(S)c1CO**

conformer  shape                                                                          ΔE (eV)
1          C1-C2-C3-C4 93°; C6-C7-S8-H20 147°; C7-C9-C10-O11 69°; C9-C10-O11-H23 51°      0.000
2          C1-C2-C3-C4 -105°; C6-C7-S8-H20 148°; C7-C9-C10-O11 67°; C9-C10-O11-H23 49°    0.001
3          C1-C2-C3-C4 104°; C6-C7-S8-H20 -142°; C7-C9-C10-O11 -73°; C9-C10-O11-H23 177°  0.038
4          C1-C2-C3-C4 91°; C6-C7-S8-H20 142°; C7-C9-C10-O11 75°; C9-C10-O11-H23 -178°    0.047
5          C1-C2-C3-C4 -10°; C6-C7-S8-H20 148°; C7-C9-C10-O11 70°; C9-C10-O11-H23 50°     0.048

**Br[C@@H]1O[C@@H]1c1cccs1**

conformer  shape             ΔE (eV)
1          O3-C4-C5-C6 -8°   0.000
2          O3-C4-C5-C6 172°  0.011

**Br[C@@H]1O[C@H]1c1cccs1**

conformer  shape              ΔE (eV)
1          O3-C4-C5-C6 -156°  0.000
2          O3-C4-C5-C6 16°    0.021

**N#C[C@@H]1CCS[C@@H](C(=O)c2sc(B(O)O)cc2[N+](=O)[O-])C1**

conformer  shape                                                                                                                                        ΔE (eV)
1          S6-C7-C8-O9 90°; C7-C8-C10-S11 113°; S11-C12-B13-O14 179°; C12-B13-O14-H28 -180°; C12-B13-O15-H29 180°; C2 on C3 equatorial; C8 on C7 axial  0.000
2          S6-C7-C8-O9 128°; C7-C8-C10-S11 158°; S11-C12-B13-O14 -2°; C12-B13-O14-H28 0°; C12-B13-O15-H29 180°; C2 on C3 equatorial; C8 on C7 axial     0.013
3          S6-C7-C8-O9 135°; C7-C8-C10-S11 149°; S11-C12-B13-O14 179°; C12-B13-O14-H28 180°; C12-B13-O15-H29 180°; C2 on C3 equatorial; C8 on C7 axial  0.063
4          S6-C7-C8-O9 136°; C7-C8-C10-S11 145°; S11-C12-B13-O14 179°; C12-B13-O14-H28 180°; C12-B13-O15-H29 180°; C2 on C3 equatorial; C8 on C7 axial  0.063

**N#C[C@@H]1CCS[C@H](C(=O)c2sc(B(O)O)cc2[N+](=O)[O-])C1**

conformer  shape                                                                                                                                              ΔE (eV)
1          S6-C7-C8-O9 -89°; C7-C8-C10-S11 -117°; S11-C12-B13-O14 0°; C12-B13-O14-H28 180°; C12-B13-O15-H29 180°; C2 on C3 equatorial; C8 on C7 equatorial    0.000
2          S6-C7-C8-O9 -113°; C7-C8-C10-S11 -120°; S11-C12-B13-O14 0°; C12-B13-O14-H28 -180°; C12-B13-O15-H29 180°; C2 on C3 equatorial; C8 on C7 equatorial  0.002
3          S6-C7-C8-O9 -18°; C7-C8-C10-S11 113°; S11-C12-B13-O14 -1°; C12-B13-O14-H28 180°; C12-B13-O15-H29 0°; C2 on C3 equatorial; C8 on C7 equatorial      0.004
4          S6-C7-C8-O9 178°; C7-C8-C10-S11 107°; S11-C12-B13-O14 180°; C12-B13-O14-H28 -180°; C12-B13-O15-H29 180°; C2 on C3 equatorial; C8 on C7 equatorial  0.063
5          S6-C7-C8-O9 -19°; C7-C8-C10-S11 115°; S11-C12-B13-O14 -167°; C12-B13-O14-H28 4°; C12-B13-O15-H29 4°; C2 on C3 axial; C8 on C7 axial                0.136

**Cn1c(F)nc2c(C(=O)C/C=C/Cl)nnc(C(=O)S)c21**

conformer  shape                                                                                                  ΔE (eV)
1          C6-C7-C8-O9 28°; C7-C8-C10-C11 71°; C8-C10-C11-C12 -107°; N15-C16-C17-O18 -174°; C16-C17-S19-H28 -1°   0.000
2          C6-C7-C8-O9 -30°; C7-C8-C10-C11 -69°; C8-C10-C11-C12 106°; N15-C16-C17-O18 179°; C16-C17-S19-H28 180°  0.001
3          C6-C7-C8-O9 22°; C7-C8-C10-C11 60°; C8-C10-C11-C12 104°; N15-C16-C17-O18 167°; C16-C17-S19-H28 4°      0.014
4          C6-C7-C8-O9 -10°; C7-C8-C10-C11 -173°; C8-C10-C11-C12 127°; N15-C16-C17-O18 171°; C16-C17-S19-H28 2°   0.030
5          C6-C7-C8-O9 135°; C7-C8-C10-C11 -49°; C8-C10-C11-C12 118°; N15-C16-C17-O18 178°; C16-C17-S19-H28 1°    0.037